Conformers, computed (isolated molecules, atoms numbered as in the SMILES, hydrogens last, from a machine-learned potential, ±0.4 kJ/mol)

CC/C=C/C=C\C=C/N:

conformer: shape | ΔE (kJ/mol)
- 1: C1-C2-C3-C4 118°; C3-C4-C5-C6 180°; C5-C6-C7-C8 -175°; C7-C8-N9-H21 156° | 0.0
- 2: C1-C2-C3-C4 0°; C3-C4-C5-C6 -180°; C5-C6-C7-C8 -176°; C7-C8-N9-H21 156° | 0.5
- 3: C1-C2-C3-C4 1°; C3-C4-C5-C6 177°; C5-C6-C7-C8 -48°; C7-C8-N9-H21 -148° | 3.1
- 4: C1-C2-C3-C4 118°; C3-C4-C5-C6 -178°; C5-C6-C7-C8 49°; C7-C8-N9-H21 148° | 3.6
- 5: C1-C2-C3-C4 -119°; C3-C4-C5-C6 -172°; C5-C6-C7-C8 51°; C7-C8-N9-H21 -158° | 6.3

CC/C=C/C=C\C=C\N:

- 1: C1-C2-C3-C4 118°; C3-C4-C5-C6 179°; C5-C6-C7-C8 180°; C7-C8-N9-H21 -19° | 0.0
- 2: C1-C2-C3-C4 -1°; C3-C4-C5-C6 180°; C5-C6-C7-C8 180°; C7-C8-N9-H21 -19° | 0.5
- 3: C1-C2-C3-C4 119°; C3-C4-C5-C6 40°; C5-C6-C7-C8 -177°; C7-C8-N9-H21 152° | 12.8
- 4: C1-C2-C3-C4 -118°; C3-C4-C5-C6 40°; C5-C6-C7-C8 -177°; C7-C8-N9-H21 -18° | 13.2

CC/C=C/C=C/C=C/NC(C)=O:

- 1: C1-C2-C3-C4 118°; C3-C4-C5-C6 180°; C5-C6-C7-C8 180°; C7-C8-N9-C10 180°; C8-N9-C10-C11 -178° | 0.0
- 2: C1-C2-C3-C4 0°; C3-C4-C5-C6 -180°; C5-C6-C7-C8 -180°; C7-C8-N9-C10 179°; C8-N9-C10-C11 -178° | 0.6
- 3: C1-C2-C3-C4 0°; C3-C4-C5-C6 -179°; C5-C6-C7-C8 -179°; C7-C8-N9-C10 1°; C8-N9-C10-C11 177° | 8.8
- 4: C1-C2-C3-C4 -118°; C3-C4-C5-C6 -179°; C5-C6-C7-C8 28°; C7-C8-N9-C10 -178°; C8-N9-C10-C11 -178° | 13.2
- 5: C1-C2-C3-C4 119°; C3-C4-C5-C6 30°; C5-C6-C7-C8 -179°; C7-C8-N9-C10 180°; C8-N9-C10-C11 -178° | 13.5

CC/C=C/C=C/C=C\NC(C)=O:

- 1: C1-C2-C3-C4 -118°; C3-C4-C5-C6 -180°; C5-C6-C7-C8 180°; C7-C8-N9-C10 -180°; C8-N9-C10-C11 -178° | 0.0
- 2: C1-C2-C3-C4 0°; C3-C4-C5-C6 180°; C5-C6-C7-C8 -180°; C7-C8-N9-C10 -179°; C8-N9-C10-C11 178° | 0.6
- 3: C1-C2-C3-C4 -117°; C3-C4-C5-C6 -180°; C5-C6-C7-C8 180°; C7-C8-N9-C10 -179°; C8-N9-C10-C11 -1° | 4.9
- 4: C1-C2-C3-C4 117°; C3-C4-C5-C6 178°; C5-C6-C7-C8 -37°; C7-C8-N9-C10 -177°; C8-N9-C10-C11 173° | 7.7
- 5: C1-C2-C3-C4 119°; C3-C4-C5-C6 179°; C5-C6-C7-C8 -36°; C7-C8-N9-C10 -178°; C8-N9-C10-C11 178° | 7.8

CC/C=C/C=C\C=C/NC(C)=O:

- 1: C1-C2-C3-C4 118°; C3-C4-C5-C6 180°; C5-C6-C7-C8 180°; C7-C8-N9-C10 -179°; C8-N9-C10-C11 178° | 0.0
- 2: C1-C2-C3-C4 0°; C3-C4-C5-C6 -179°; C5-C6-C7-C8 -179°; C7-C8-N9-C10 -179°; C8-N9-C10-C11 178° | 0.4
- 3: C1-C2-C3-C4 119°; C3-C4-C5-C6 171°; C5-C6-C7-C8 -49°; C7-C8-N9-C10 178°; C8-N9-C10-C11 -177° | 0.5
- 4: C1-C2-C3-C4 115°; C3-C4-C5-C6 -174°; C5-C6-C7-C8 50°; C7-C8-N9-C10 -179°; C8-N9-C10-C11 180° | 1.2
- 5: C1-C2-C3-C4 118°; C3-C4-C5-C6 180°; C5-C6-C7-C8 180°; C7-C8-N9-C10 180°; C8-N9-C10-C11 0° | 5.2

CC/C=C/C=C/C=C\OC(F)(F)F:

- 1: C1-C2-C3-C4 118°; C3-C4-C5-C6 180°; C5-C6-C7-C8 180°; C7-C8-O9-C10 180°; C8-O9-C10-F11 180° | 0.0
- 2: C1-C2-C3-C4 0°; C3-C4-C5-C6 180°; C5-C6-C7-C8 180°; C7-C8-O9-C10 -179°; C8-O9-C10-F11 60° | 0.4
- 3: C1-C2-C3-C4 0°; C3-C4-C5-C6 -180°; C5-C6-C7-C8 -4°; C7-C8-O9-C10 -171°; C8-O9-C10-F11 61° | 11.1
- 4: C1-C2-C3-C4 118°; C3-C4-C5-C6 29°; C5-C6-C7-C8 180°; C7-C8-O9-C10 177°; C8-O9-C10-F11 -180° | 13.1
- 5: C1-C2-C3-C4 -120°; C3-C4-C5-C6 30°; C5-C6-C7-C8 -179°; C7-C8-O9-C10 176°; C8-O9-C10-F11 180° | 13.1